Geometry (computed, isolated molecules, Å, at the energy minimum)

C#CC(=O)/C(=C\C=C)CCO, C9H10O2:

21
C#CC(=O)/C(=C\C=C)CCO
H -3.417 2.987 -0.294
H 2.241 0.864 -1.818
C -2.513 2.454 -0.458
H 2.876 -1.813 -1.447
C -0.438 -0.635 0.789
C -1.483 1.851 -0.634
C -0.001 -0.204 -0.417
H 0.628 -0.973 -2.325
H -1.267 -1.565 3.147
C -1.155 0.081 1.827
H 2.585 -0.835 -0.007
C 2.370 -0.921 -1.079
H -1.397 1.123 1.681
O 0.535 1.681 -1.728
H -2.023 0.009 3.752
C -0.249 1.153 -0.954
H -0.175 -1.656 1.052
O 2.909 0.167 -1.791
C -1.502 -0.524 2.972
C 0.861 -1.107 -1.267
H 0.615 -2.136 -1.001

Rotational constants (GHz): 1.424, 0.795, 0.550

C#CC(=O)/C(=C/C=C)OC, C8H8O2:

18
C#CC(=O)/C(=C/C=C)OC
H -1.164 0.904 -0.750
C -1.162 -1.247 -1.922
H -3.134 -1.149 -3.039
O 0.858 -2.301 -1.465
H -0.478 3.780 1.576
C 0.115 -1.368 -1.227
C -0.293 0.804 -0.116
C 1.680 -1.599 1.304
O 1.611 -0.453 0.452
H 0.900 1.760 1.413
H 1.623 -2.519 0.729
C -0.728 2.989 0.885
C 0.451 -0.315 -0.240
H -1.606 3.123 0.267
H 0.877 -1.563 2.042
H 2.639 -1.536 1.807
C -2.212 -1.190 -2.513
C 0.021 1.881 0.794

Rotational constants (GHz): 1.574, 1.069, 0.662

C#CC(=O)/C(=C/C=C)OC(C)=O, C9H8O3:

20
C#CC(=O)/C(=C/C=C)OC(C)=O
H 3.130 1.281 2.482
C -0.873 -3.532 -1.512
C -1.774 1.292 -0.239
C 1.628 0.428 1.257
H -1.130 2.063 0.162
C 0.741 -1.577 -0.704
O 1.019 0.685 0.052
H -3.514 2.491 -0.198
C 0.126 -0.276 -0.366
C 2.792 1.343 1.454
C -1.172 0.013 -0.545
H 3.589 1.027 0.783
H 2.520 2.363 1.197
C -3.077 1.533 -0.436
O 1.237 -0.416 2.008
H -1.802 -0.768 -0.950
O 1.940 -1.753 -0.629
H -1.494 -4.331 -1.835
H -3.731 0.771 -0.838
C -0.154 -2.636 -1.144

Rotational constants (GHz): 0.985, 0.845, 0.501

C#CC(=O)/C(=C\C=C)OC(C)=O, C9H8O3:

20
C#CC(=O)/C(=C\C=C)OC(C)=O
O 0.104 0.725 -2.141
C -1.879 -1.265 -0.813
C -1.560 -0.197 0.126
C -0.310 1.419 2.458
H -2.469 -2.927 -2.241
H 1.682 -0.683 -3.610
H 1.432 2.133 3.421
C -0.118 0.041 0.379
H 2.644 -1.102 -2.167
H -1.388 1.383 2.451
C -2.182 -2.152 -1.572
C 0.351 2.083 3.417
H 1.489 0.783 1.435
O -2.444 0.422 0.681
O 0.761 -0.630 -0.466
C 1.647 -1.072 -2.599
H 1.252 -2.086 -2.599
H -0.175 2.591 4.211
C 0.407 0.741 1.398
C 0.755 -0.208 -1.767

Rotational constants (GHz): 1.399, 0.681, 0.512

C#CC(=O)/C(=C/C=C)P(C)C, C9H11OP:

22
C#CC(=O)/C(=C/C=C)P(C)C
H 2.790 -2.458 -2.633
H -2.311 -0.195 1.871
C -0.887 2.138 -1.415
H -0.262 1.187 2.723
H 0.447 -0.148 3.662
H -1.853 -1.707 2.690
H 0.579 0.442 -2.079
C -0.938 2.794 -2.427
C 1.511 -1.355 -1.359
C 2.149 -1.597 -2.513
H 2.040 -0.933 -3.361
C -0.052 0.148 -0.099
H 1.446 0.734 2.510
C -1.773 -1.134 1.767
H -0.992 3.380 -3.311
H 1.623 -2.023 -0.516
C 0.440 0.359 2.696
P 0.014 -0.889 1.418
C 0.652 -0.199 -1.205
O -1.533 1.796 0.775
H -2.216 -1.726 0.967
C -0.873 1.383 -0.161

Rotational constants (GHz): 0.972, 0.849, 0.515